# Enthalpies of isomers of C9H14O2, computed (gas phase, 298.15 K, from a machine-learned potential, ±0.9 kJ/mol)

isomer	ΔH relative to the lowest isomer listed (kJ/mol)
C#CCC[C@H](O)[C@H](O)CC=C	0
C#CCC[C@H](O)[C@@H](O)CC=C	0